Calculated reaction enthalpies from bond strengths (gas phase, 298.15 K, bond dissociation enthalpies in kcal/mol, ±0.6 kcal/mol)

Fc1ccc(C2CCC(Br)C2)cc1 + Cl → Fc1ccc(C2CCC(Cl)C2)cc1 + Br; broken C-Br in Fc1ccc(C2CCC(Br)C2)cc1 69.2, Cl-H in Cl 103.0; formed C-Cl in Fc1ccc(C2CCC(Cl)C2)cc1 83.2, Br-H in Br 87.2; ΔH 172.2 - 170.4 = 1.8 kcal/mol